## Electron affinities of radicals, computed (gas phase, 298.15 K, ±2 kJ/mol)

radical	anion	electron affinity (kJ/mol)
CC#Cc1cccc(-c2ccc([NH])cc2)c1	CC#Cc1cccc(-c2ccc([NH-])cc2)c1	187
CSC1COC([O])C1	CSC1COC([O-])C1	257